## Interaction energies of COC[SiH3] and Clc1ccccc1, Si···C (computed, gas phase, molecules kept rigid in the shapes that they have in contact, zero with the same shapes far apart, ±0.4 kJ/mol)

| distance (Å) | interaction energy (kJ/mol) |
| --- | --- |
| 3.33 | -10 |
| 3.53 | -18 |
| 3.73 | -19 |
| 3.93 | -18 |
| 4.13 | -16 |
| 4.43 | -12 |
| 4.73 | -9 |
| 5.23 | -6 |
| 5.73 | -4 |
| 6.73 | -2 |
| 7.73 | -1 |
| 9.73 | 0 |